Enthalpies of isomers, calculated (isolated molecules, 298.15 K):

C5H11OP (±0.3 kcal/mol):

isomer: relative enthalpy (kcal/mol)
C/C=C/P(C)(C)=O: 0.0
CCC(=O)P(C)C: 24.7
CCC[P@H]C(C)=O: 29.8
C=C[C@H](O)P(C)C: 40.6
CP(C)[C@H]1CCO1: 50.6

C11H15N3O4S (±0.3 kcal/mol):

CC(C)/C(=C/c1nnc(C(=O)NC(=O)O)s1)CCO: 0.0
CC(C)/C(=C\c1nnc(C(=O)NC(=O)O)s1)CCO: 1.7

C11H8FNO2 (±0.7 kcal/mol):

O=C(O)c1ccc(-c2ccc(F)cc2)[nH]1: 0.0
N#CCC(=O)/C=C(\O)c1ccc(F)cc1: 23.8

C11H11NO3 (±0.7 kcal/mol):

O=C(O)N1C[C@H](c2ccccc2)CC1=O: 0.0
O=C(O)[C@@H]1NC(=O)[C@H]1Cc1ccccc1: 24.4
CC(=O)Oc1c[nH]c2cc(CO)ccc12: 30.5
OC(O)(Cc1ccncc1)c1ccco1: 47.6
CC(=O)[C@](O)(C#N)COc1ccccc1: 53.1
C#CCN[C@H](Oc1ccccc1)C(=O)O: 78.1
C=COCC(=C)c1ccc([N+](=O)[O-])cc1: 128.2
COCC=C=Cc1ccc([N+](=O)[O-])cc1: 142.3

C6H8ClNO2 (±0.2 kcal/mol):

C=C/C=N/OC(=O)CCCl: 0.0
C=C/C=N\OC(=O)CCCl: 0.7

C9H11FN2O2 (±0.2 kcal/mol):

CO[C@H]1CO[C@H]2c3cn[nH]c3C[C@]21F: 0.0
CO[C@H]1CO[C@@H]2c3cn[nH]c3C[C@]12F: 2.5
CO[C@H]1CO[C@@H]2c3cn[nH]c3C[C@@]12F: 16.9
CO[C@H]1CO[C@H]2c3cn[nH]c3C[C@@]21F: 19.7

C12H12Cl2FNO3 (±0.3 kcal/mol):

Nc1c(Cl)cccc1OC(=O)[C@H]1O[C@H](Cl)CC[C@H]1F: 0.0
Nc1c(Cl)cccc1OC(=O)[C@H]1O[C@@H](Cl)CC[C@@H]1F: 0.9
Nc1c(Cl)cccc1OC(=O)[C@H]1O[C@H](Cl)CC[C@@H]1F: 2.3
Nc1c(Cl)cccc1OC(=O)[C@H]1O[C@@H](Cl)CC[C@H]1F: 3.9

C7H14BN3O4S (±0.3 kcal/mol):

CN[C@]1(OCB(O)O)[C@@H](C#N)CN[C@@]1(O)S: 0.0
CN[C@]1(OCB(O)O)[C@H](C#N)CN[C@@]1(O)S: 1.8
CN[C@]1(OCB(O)O)[C@@H](C#N)CN[C@]1(O)S: 3.2
CN[C@]1(OCB(O)O)[C@H](C#N)CN[C@]1(O)S: 4.3